Bonds broken and formed, calculated (gas phase, 298.15 K, bond dissociation enthalpies in kcal/mol, machine-learned potential, ±0.5 kcal/mol)

CCC1=NCCO1 + N -> CN + CC1=NCCO1; broken C-C in CCC1=NCCO1 82.1, N-H in N 107.2; formed C-N in CN 84.2, C-H in CC1=NCCO1 94.8; ΔH 189.3 - 179.0 = 10.3 kcal/mol